## Reaction thermochemistry, computed (gas phase, 298.15 K, from a machine-learned potential, ±0.6 kcal/mol)

reaction,type,heat of reaction (kcal/mol),ΔG (kcal/mol)
C=CCN=CCS(C)(=O)=O + chlorine (ClCl) -> C=CCN=CC(Cl)S(C)(=O)=O + hydrogen chloride (Cl),chlorination of a saturated carbon,-23.1,-22.3
C=CCN=CCS(C)(=O)=O + chlorine (ClCl) -> C=CCN=CCS(=O)(=O)CCl + hydrogen chloride (Cl),chlorination of a saturated carbon,-22.7,-21.9
CC(=O)CC=NCC#N + methylamine (CN) -> CN=C(C)CC=NCC#N + water (O),imine formation with methylamine,-0.8,0.5
CC(=O)CC=NCC#N + hydroxylamine (NO) -> CC(CC=NCC#N)=NO + water (O),oxime formation,-11.0,-9.2
CC(=O)CC=NCCO -> CC(=O)CC=NCC=O + hydrogen ([H][H]),loss of hydrogen from the alcohol,20.0,10.5
CC(=O)CC=NCCO + methane (C) -> acetaldehyde (CC=O) + CCC=NCCO,exchange of groups with methane,8.3,6.5
CC(=O)CC=NCCl + hydrogen cyanide (C#N) -> CC(O)(C#N)CC=NCCl,addition of hydrogen cyanide to the carbonyl group,-13.9,-1.3
CC(=O)CC=NCCl + methylamine (CN) -> CN=C(C)CC=NCCl + water (O),imine formation with methylamine,-0.9,0.4